# Enthalpies of isomers of C6H8ClNO, computed (isolated molecules, 298.15 K, ±0.8 kJ/mol)

isomer	relative enthalpy (kJ/mol)
CC(=O)/C=C\C=N/CCl	27
CC(=O)/C=C/C=N\CCl	13
CC(=O)/C=C\C=N\CCl	8
CC(=O)/C=C/C=N/CCl	0